# Reaction enthalpies from bond strengths, calculated (gas phase, 298.15 K, bond dissociation enthalpies in kJ/mol, from a machine-learned potential, ±2 kJ/mol)

CC(C)c1cnc(CO)cn1 + hydrogen bromide (Br) → OCBr + CC(C)c1cnccn1; broken C-C in CC(C)c1cnc(CO)cn1 407, Br-H in hydrogen bromide (Br) 365; formed C-Br in OCBr 287, C-H in CC(C)c1cnccn1 451; ΔH 772 - 738 = 34 kJ/mol

CC(C)c1cnc(F)cn1 + hydrogen chloride (Cl) → CC(C)c1cnc(Cl)cn1 + hydrogen fluoride (F); broken C-F in CC(C)c1cnc(F)cn1 523, Cl-H in hydrogen chloride (Cl) 431; formed C-Cl in CC(C)c1cnc(Cl)cn1 387, F-H in hydrogen fluoride (F) 570; ΔH 954 - 957 = -3 kJ/mol

CCc1cnc(-c2ccccc2)cn1 + hydrogen peroxide (OO) → OCc1cnc(-c2ccccc2)cn1 + methanol (CO); broken C-C in CCc1cnc(-c2ccccc2)cn1 325, O-O in hydrogen peroxide (OO) 210; formed C-O in OCc1cnc(-c2ccccc2)cn1 344, C-O in methanol (CO) 384; ΔH 535 - 728 = -193 kJ/mol